**Computed bond dissociation enthalpies of CC(C)(F)CC(=O)O (gas phase, 298.15 K, machine-learned potential, ±0.02 eV)**

{"bond": "C-C", "radicals_formed": "C[C](C)F + [CH2]C(=O)O", "bond_dissociation_enthalpy_ev": 3.723}
{"bond": "C-C", "radicals_formed": "[CH3] + C[C](F)CC(=O)O", "bond_dissociation_enthalpy_ev": 3.994}
{"bond": "C-C", "radicals_formed": "[CH2]C(C)(C)F + O=[C]O", "bond_dissociation_enthalpy_ev": 4.058}
{"bond": "C-H", "radicals_formed": "CC(C)(F)[CH]C(=O)O + [H]", "bond_dissociation_enthalpy_ev": 4.159}
{"bond": "C-H", "radicals_formed": "[CH2]C(C)(F)CC(=O)O + [H]", "bond_dissociation_enthalpy_ev": 4.492}
{"bond": "C-O", "radicals_formed": "CC(C)(F)C[C]=O + [OH]", "bond_dissociation_enthalpy_ev": 4.748}
{"bond": "O-H", "radicals_formed": "CC(C)(F)CC([O])=O + [H]", "bond_dissociation_enthalpy_ev": 4.775}
{"bond": "C-F", "radicals_formed": "C[C](C)CC(=O)O + [F]", "bond_dissociation_enthalpy_ev": 5.009}